# Computed bond strengths of O=C1OC([N+](=O)[O-])CC1S (gas phase, 298.15 K, ±0.02 eV)

{"bond": "C-H", "radicals_formed": "O=C1OC([N+](=O)[O-])[CH]C1S + hydrogen atom, [H]", "bond_dissociation_enthalpy_ev": 4.297}
{"bond": "C-H", "radicals_formed": "O=C1O[C]([N+](=O)[O-])CC1S + hydrogen atom, [H]", "bond_dissociation_enthalpy_ev": 4.203}
{"bond": "S-H", "radicals_formed": "O=C1OC([N+](=O)[O-])CC1[S] + hydrogen atom, [H]", "bond_dissociation_enthalpy_ev": 3.863}
{"bond": "C-H", "radicals_formed": "O=C1OC([N+](=O)[O-])C[C]1S + hydrogen atom, [H]", "bond_dissociation_enthalpy_ev": 3.636}
{"bond": "C-S", "radicals_formed": "O=C1[CH]CC([N+](=O)[O-])O1 + sulfanyl radical, [SH]", "bond_dissociation_enthalpy_ev": 2.950}
{"bond": "C-N", "radicals_formed": "O=C1O[CH]CC1S + O=[N+][O-]", "bond_dissociation_enthalpy_ev": 2.529}